Computed bond strengths (isolated molecules, 298.15 K, from a machine-learned potential, ±3 kJ/mol)

CN(Cc1ccc(N)cc1)C(=O)C[N+](=O)[O-]:

bond: radicals formed; bond dissociation enthalpy (kJ/mol)
- C-H: CN(Cc1c[c]c(N)cc1)C(=O)C[N+](=O)[O-] + [H]; 474.2
- C-H: CN(Cc1[c]cc(N)cc1)C(=O)C[N+](=O)[O-] + [H]; 473.9
- C-N: CN(Cc1cc[c]cc1)C(=O)C[N+](=O)[O-] + [NH2]; 437.2
- C-C: [CH2]N(C)C(=O)C[N+](=O)[O-] + Nc1cc[c]cc1; 410.6
- C-H: CN(Cc1ccc(N)cc1)C(=O)[CH][N+](=O)[O-] + [H]; 406.1
- C-N: C[N]Cc1ccc(N)cc1 + O=[C]C[N+](=O)[O-]; 398.4
- C-H: [CH2]N(Cc1ccc(N)cc1)C(=O)C[N+](=O)[O-] + [H]; 392.3
- N-H: CN(Cc1ccc([NH])cc1)C(=O)C[N+](=O)[O-] + [H]; 380.3
- C-N: [CH3] + Nc1ccc(C[N]C(=O)C[N+](=O)[O-])cc1; 377.5
- C-H: CN([CH]c1ccc(N)cc1)C(=O)C[N+](=O)[O-] + [H]; 357.4
- C-C: CN([C]=O)Cc1ccc(N)cc1 + [CH2][N+](=O)[O-]; 344.0
- C-N: C[N]C(=O)C[N+](=O)[O-] + [CH2]c1ccc(N)cc1; 331.4
- C-N: [CH2]C(=O)N(C)Cc1ccc(N)cc1 + O=[N+][O-]; 229.4

CN(Cc1ccccc1)C(=O)CBr:

- C-H: CN(Cc1cc[c]cc1)C(=O)CBr + [H]; 472.0
- C-H: CN(Cc1c[c]ccc1)C(=O)CBr + [H]; 471.3
- C-H: CN(Cc1[c]cccc1)C(=O)CBr + [H]; 470.6
- C-C: [CH2]N(C)C(=O)CBr + [c]1ccccc1; 400.8
- C-H: CN(Cc1ccccc1)C(=O)[CH]Br + [H]; 399.3
- C-H: [CH2]N(Cc1ccccc1)C(=O)CBr + [H]; 390.1
- C-N: C[N]Cc1ccccc1 + O=[C]CBr; 382.4
- C-N: [CH3] + O=C(CBr)[N]Cc1ccccc1; 376.4
- C-H: CN([CH]c1ccccc1)C(=O)CBr + [H]; 359.7
- C-C: CN([C]=O)Cc1ccccc1 + [CH2]Br; 347.6
- C-N: C[N]C(=O)CBr + [CH2]c1ccccc1; 327.5
- C-Br: [CH2]C(=O)N(C)Cc1ccccc1 + [Br]; 274.2

CN(Cc1ccccc1)C(=O)CC#N:

- C-C: [CH2]C(=O)N(C)Cc1ccccc1 + [C]#N; 483.7
- C-H: CN(Cc1cc[c]cc1)C(=O)CC#N + [H]; 472.3
- C-H: CN(Cc1c[c]ccc1)C(=O)CC#N + [H]; 471.5
- C-H: CN(Cc1[c]cccc1)C(=O)CC#N + [H]; 470.8
- C-C: [CH2]N(C)C(=O)CC#N + [c]1ccccc1; 403.1
- C-N: C[N]Cc1ccccc1 + N#CC[C]=O; 395.7
- C-H: [CH2]N(Cc1ccccc1)C(=O)CC#N + [H]; 393.0
- C-H: CN(Cc1ccccc1)C(=O)[CH]C#N + [H]; 384.7
- C-N: [CH3] + N#CCC(=O)[N]Cc1ccccc1; 381.1
- C-H: CN([CH]c1ccccc1)C(=O)CC#N + [H]; 358.0
- C-N: C[N]C(=O)CC#N + [CH2]c1ccccc1; 330.8
- C-C: CN([C]=O)Cc1ccccc1 + [CH2]C#N; 321.1

CN(Cc1ccccc1)C(=O)CC(=O)O:

- C-H: CN(Cc1[c]cccc1)C(=O)CC(=O)O + [H]; 475.5
- C-H: CN(Cc1cc[c]cc1)C(=O)CC(=O)O + [H]; 473.0
- C-H: CN(Cc1c[c]ccc1)C(=O)CC(=O)O + [H]; 472.2
- C-O: CN(Cc1ccccc1)C(=O)C[C]=O + [OH]; 470.3
- O-H: CN(Cc1ccccc1)C(=O)CC([O])=O + [H]; 468.5
- C-C: [CH2]N(C)C(=O)CC(=O)O + [c]1ccccc1; 402.0
- C-N: C[N]Cc1ccccc1 + O=[C]CC(=O)O; 399.8
- C-H: [CH2]N(Cc1ccccc1)C(=O)CC(=O)O + [H]; 392.3
- C-N: [CH3] + O=C(O)CC(=O)[N]Cc1ccccc1; 390.0
- C-H: CN(Cc1ccccc1)C(=O)[CH]C(=O)O + [H]; 389.4
- C-C: [CH2]C(=O)N(C)Cc1ccccc1 + O=[C]O; 378.3
- C-H: CN([CH]c1ccccc1)C(=O)CC(=O)O + [H]; 368.3
- C-C: CN([C]=O)Cc1ccccc1 + [CH2]C(=O)O; 344.6
- C-N: C[N]C(=O)CC(=O)O + [CH2]c1ccccc1; 333.5

CN(Cc1ccccc1)C(=O)CC(C)(C)C:

- C-H: CN(Cc1cc[c]cc1)C(=O)CC(C)(C)C + [H]; 471.6
- C-H: CN(Cc1c[c]ccc1)C(=O)CC(C)(C)C + [H]; 470.5
- C-H: CN(Cc1[c]cccc1)C(=O)CC(C)(C)C + [H]; 470.2
- C-H: [CH2]C(C)(C)CC(=O)N(C)Cc1ccccc1 + [H]; 429.1
- C-H: CN(Cc1ccccc1)C(=O)[CH]C(C)(C)C + [H]; 398.8
- C-C: [CH2]N(C)C(=O)CC(C)(C)C + [c]1ccccc1; 398.1
- C-H: [CH2]N(Cc1ccccc1)C(=O)CC(C)(C)C + [H]; 387.4
- C-N: C[N]Cc1ccccc1 + CC(C)(C)C[C]=O; 378.9
- C-N: [CH3] + CC(C)(C)CC(=O)[N]Cc1ccccc1; 370.2
- C-C: C[C](C)CC(=O)N(C)Cc1ccccc1 + [CH3]; 361.1
- C-H: CN([CH]c1ccccc1)C(=O)CC(C)(C)C + [H]; 357.9
- C-C: CN([C]=O)Cc1ccccc1 + [CH2]C(C)(C)C; 356.7
- C-C: [CH2]C(=O)N(C)Cc1ccccc1 + C[C](C)C; 348.2
- C-N: C[N]C(=O)CC(C)(C)C + [CH2]c1ccccc1; 325.7

CN(Cc1ccccc1)C(=O)CC(F)(F)F:

- C-F: CN(Cc1ccccc1)C(=O)C[C](F)F + [F]; 530.2
- C-H: CN(Cc1cc[c]cc1)C(=O)CC(F)(F)F + [H]; 472.2
- C-H: CN(Cc1[c]cccc1)C(=O)CC(F)(F)F + [H]; 471.3
- C-H: CN(Cc1c[c]ccc1)C(=O)CC(F)(F)F + [H]; 471.2
- C-H: CN(Cc1ccccc1)C(=O)[CH]C(F)(F)F + [H]; 420.2
- C-C: [CH2]N(C)C(=O)CC(F)(F)F + [c]1ccccc1; 402.1
- C-C: [CH2]C(=O)N(C)Cc1ccccc1 + F[C](F)F; 396.5
- C-H: [CH2]N(Cc1ccccc1)C(=O)CC(F)(F)F + [H]; 390.5
- C-N: C[N]Cc1ccccc1 + O=[C]CC(F)(F)F; 387.0
- C-N: [CH3] + O=C(CC(F)(F)F)[N]Cc1ccccc1; 377.4
- C-H: CN([CH]c1ccccc1)C(=O)CC(F)(F)F + [H]; 360.6
- C-C: CN([C]=O)Cc1ccccc1 + [CH2]C(F)(F)F; 356.1
- C-N: C[N]C(=O)CC(F)(F)F + [CH2]c1ccccc1; 326.7

CN(Cc1ccccc1)C(=O)CC1CC1:

- C-H: CN(Cc1cc[c]cc1)C(=O)CC1CC1 + [H]; 471.8
- C-H: CN(Cc1[c]cccc1)C(=O)CC1CC1 + [H]; 471.2
- C-H: CN(Cc1c[c]ccc1)C(=O)CC1CC1 + [H]; 470.5
- C-H: CN(Cc1ccccc1)C(=O)CC1[CH]C1 + [H]; 455.9
- C-H: CN(Cc1ccccc1)C(=O)C[C]1CC1 + [H]; 444.3
- C-C: [CH2]N(C)C(=O)CC1CC1 + [c]1ccccc1; 404.7
- C-C: [CH2]C(=O)N(C)Cc1ccccc1 + [CH]1CC1; 398.5
- C-H: [CH2]N(Cc1ccccc1)C(=O)CC1CC1 + [H]; 388.0
- C-N: C[N]Cc1ccccc1 + O=[C]CC1CC1; 382.4
- C-H: CN(Cc1ccccc1)C(=O)[CH]C1CC1 + [H]; 381.2
- C-N: [CH3] + O=C(CC1CC1)[N]Cc1ccccc1; 368.5
- C-H: CN([CH]c1ccccc1)C(=O)CC1CC1 + [H]; 358.9
- C-C: CN([C]=O)Cc1ccccc1 + [CH2]C1CC1; 344.4
- C-N: C[N]C(=O)CC1CC1 + [CH2]c1ccccc1; 326.0

CN(Cc1ccccc1)C(=O)CCN:

- C-H: CN(Cc1[c]cccc1)C(=O)CCN + [H]; 473.6
- C-H: CN(Cc1cc[c]cc1)C(=O)CCN + [H]; 471.9
- C-H: CN(Cc1c[c]ccc1)C(=O)CCN + [H]; 470.7
- N-H: CN(Cc1ccccc1)C(=O)CC[NH] + [H]; 423.5
- C-H: CN(Cc1ccccc1)C(=O)[CH]CN + [H]; 405.8
- C-C: [CH2]N(C)C(=O)CCN + [c]1ccccc1; 398.1
- C-N: C[N]Cc1ccccc1 + NCC[C]=O; 387.5
- C-H: [CH2]N(Cc1ccccc1)C(=O)CCN + [H]; 387.2
- C-H: CN(Cc1ccccc1)C(=O)C[CH]N + [H]; 387.0
- C-N: [CH3] + NCCC(=O)[N]Cc1ccccc1; 378.2
- C-C: CN([C]=O)Cc1ccccc1 + [CH2]CN; 366.7
- C-N: [CH2]CC(=O)N(C)Cc1ccccc1 + [NH2]; 366.5
- C-H: CN([CH]c1ccccc1)C(=O)CCN + [H]; 361.4
- C-C: [CH2]C(=O)N(C)Cc1ccccc1 + [CH2]N; 340.2
- C-N: C[N]C(=O)CCN + [CH2]c1ccccc1; 329.1